Heats of reaction, computed (isolated molecules, 298.15 K, ±3 kJ/mol):

reaction: type | heat of reaction (kJ/mol)
C=CCOC(=O)C(N)SC + Cl ⇌ CSC(N)C(=O)OCC(C)Cl: addition of hydrogen chloride to the C=C bond | -74
CSc1cccc(N)n1 + O[N+](=O)[O-] ⇌ CSc1cc([N+](=O)[O-])cc(N)n1 + O: nitration of the aromatic ring with nitric acid | -121
O=C(Cc1ccncc1)Cc1ccco1 + ClCl ⇌ O=C(Cc1ccncc1)C(Cl)c1ccco1 + Cl: chlorination of a saturated carbon | -104